## Tautomers (computed, isolated molecules, 298.15 K, from a machine-learned potential, ±2 kJ/mol)

tautomer A	tautomer B	ΔH (A to B) (kJ/mol)	ΔG (A to B) (kJ/mol)	B at equilibrium (%)
NC(=O)C1CC(C(F)(F)F)C(=O)O1	NC(O)=C1CC(C(F)(F)F)C(=O)O1	104.7	104.1	<1
NC(=O)C1CC(C(F)(F)F)C(=O)O1	N=C(O)C1CC(C(F)(F)F)=C(O)O1	135.2	136.0	<1
NC(=O)C1CC(C(F)(F)F)C(=O)O1	N=C(O)C1CC(C(F)(F)F)C(=O)O1	53.9	55.1	<1
NC(=O)C1CC(C(F)(F)F)C(=O)O1	NC(=O)C1CC(C(F)(F)F)=C(O)O1	81.8	81.5	<1
C=CC(SC=CO)c1ccncc1	C=CC(SCC=O)c1ccncc1	-22.1	-22.1	>99
CC(=O)ONCO	C=C(O)ONCO	103.3	104.7	<1
O=C(O)CC(=O)OO	O=C(C=C(O)O)OO	29.3	34.7	<1
O=C(O)CC(=O)OO	O=C(O)C=C(O)OO	49.2	51.1	<1
O=CC1CCOC1	OC=C1CCOC1	33.4	34.4	<1
COCNC(=O)OCCc1ccccc1	COCN=C(O)OCCc1ccccc1	76.7	78.6	<1
COP(=O)(CNC(C)=O)OC	C=C(O)NCP(=O)(OC)OC	105.3	109.0	<1
COP(=O)(CNC(C)=O)OC	COP(=O)(CN=C(C)O)OC	58.0	57.9	<1
C=C(C)CCCC=O	C=C(C)CCC=CO	37.9	36.3	<1